## Conformers of S=C(CC1CCC1)c1ccco1, computed (isolated molecules, atoms numbered as in the SMILES, hydrogens last, ±0.4 kJ/mol)

{"conformer": "1", "shape": "S1-C2-C3-C4 99°; C2-C3-C4-C5 -67°; S1-C2-C8-C9 -2°", "delta_e_kj_per_mol": 0.00}
{"conformer": "2", "shape": "S1-C2-C3-C4 85°; C2-C3-C4-C5 71°; S1-C2-C8-C9 -4°", "delta_e_kj_per_mol": 1.28}
{"conformer": "3", "shape": "S1-C2-C3-C4 101°; C2-C3-C4-C5 -73°; S1-C2-C8-C9 -2°", "delta_e_kj_per_mol": 3.16}
{"conformer": "4", "shape": "S1-C2-C3-C4 -93°; C2-C3-C4-C5 -44°; S1-C2-C8-C9 4°", "delta_e_kj_per_mol": 4.10}
{"conformer": "5", "shape": "S1-C2-C3-C4 -80°; C2-C3-C4-C5 -71°; S1-C2-C8-C9 -178°", "delta_e_kj_per_mol": 6.15}